Calculated reaction energies (gas phase, 298.15 K, ±0.9 kcal/mol)

| reaction | type | reaction enthalpy (kcal/mol) |
| --- | --- | --- |
| CN(C)[SiH2]OCc1ccc([N+](=O)[O-])cc1 + nitric acid, O[N+](=O)[O-] -> CN(C)[SiH2]OCc1ccc([N+](=O)[O-])cc1[N+](=O)[O-] + water, O | nitration of the aromatic ring with nitric acid | -25.2 |
| CN(C)[SiH2]OCc1ccc([N+](=O)[O-])cc1 + chlorine, ClCl -> CN(C)[SiH2]OC(Cl)c1ccc([N+](=O)[O-])cc1 + hydrogen chloride, Cl | chlorination of a saturated carbon | -31.6 |
| CN(C)[SiH2]OCc1ccc([N+](=O)[O-])cc1 + 3 hydrogen, [H][H] -> CN(C)[SiH2]OCc1ccc(N)cc1 + 2 water, O | reduction of the nitro group with hydrogen | -109.2 |
| CN(C)[SiH2]OCc1ccc([N+](=O)[O-])cc1 + chlorine, ClCl -> CN(C)[SiH2]OCc1ccc([N+](=O)[O-])c(Cl)c1 + hydrogen chloride, Cl | chlorination of the aromatic ring | -22.6 |